Interaction energies, calculated (isolated molecules, molecules kept rigid in the shapes that they have in contact, zero with the same shapes far apart, ±0.4 kJ/mol):

N#CCC(=O)O and hydrogen chloride, Cl, H···Cl

distance (Å): energy (kJ/mol)
1.97: -15
2.17: -26
2.37: -28
2.57: -27
2.77: -24
3.07: -19
3.37: -14
3.87: -9
4.37: -6
5.37: -3
6.37: -1
8.37: -1

CC([SiH3])=C=O and ethane, CC, C···C

3.13: -4
3.33: -9
3.53: -10
3.73: -9
3.93: -8
4.23: -6
4.53: -4
5.03: -2
5.53: -1
6.53: -1
7.53: 0
9.53: 0

NC(=O)/C=N/O and hydrogen fluoride, F, O···H

1.22: -8
1.42: -50
1.62: -59
1.82: -55
2.02: -46
2.32: -33
2.62: -23
3.12: -12
3.62: -7
4.62: -2
5.62: -1
7.62: 0

pyrrole, c1cc[nH]c1 and chloroform, ClC(Cl)Cl, N···Cl

3.12: -13
3.32: -24
3.52: -26
3.72: -25
3.92: -22
4.22: -17
4.52: -13
5.02: -8
5.52: -5
6.52: -2
7.52: -1
9.52: 0

C#CN and hydrogen chloride, Cl, N···Cl

2.86: -8
3.06: -20
3.26: -23
3.46: -21
3.66: -18
3.96: -14
4.26: -10
4.76: -6
5.26: -4
6.26: -2
7.26: -1
9.26: 0

CB(C)C[SiH3] and chlorobenzene, Clc1ccccc1, B···Cl

3.44: -10
3.64: -17
3.84: -18
4.04: -17
4.24: -15
4.54: -12
4.84: -9
5.34: -6
5.84: -4
6.84: -2
7.84: -1
9.84: 0